# Tautomeric equilibria, calculated (gas phase, 298.15 K, machine-learned potential, ±0.018 eV)

tautomer A: tautomer B, ΔH (A to B) (eV), ΔG (A to B) (eV), B at equilibrium (%)
O=C(O)CC1COC1=O: O=C(O)CC1=C(O)OC1, 1.214, 1.227, <1
O=C(O)CC1COC1=O: O=C1OCC1C=C(O)O, 0.932, 0.960, <1
O=C(O)CC1COC1=O: OC(O)=CC1=C(O)OC1, 2.260, 2.234, <1
O=C1OCC1C1CCC1: OC1=C(C2CCC2)CO1, 1.396, 1.357, <1